## Computed bond dissociation enthalpies (gas phase, 298.15 K, some bonds left out, machine-learned potential, ±3 kJ/mol)

### CC(C)(C)C1CCC(CCO)CCC1C(F)F

{"bond": "C-C", "radicals_formed": "tert-butyl radical, C[C](C)C + OCCC1CC[CH]C(C(F)F)CC1", "bond_dissociation_enthalpy_kj_per_mol": 328}
{"bond": "C-C", "radicals_formed": "methyl radical, [CH3] + C[C](C)C1CCC(CCO)CCC1C(F)F", "bond_dissociation_enthalpy_kj_per_mol": 357}
{"bond": "C-C", "radicals_formed": "[CH2]C1CCC(C(F)F)C(C(C)(C)C)CC1 + [CH2]O", "bond_dissociation_enthalpy_kj_per_mol": 359}
{"bond": "C-C", "radicals_formed": "CC(C)(C)C1CC[CH]CCC1C(F)F + [CH2]CO", "bond_dissociation_enthalpy_kj_per_mol": 365}
{"bond": "C-C", "radicals_formed": "CC(C)(C)C1[CH]CCC(CCO)CC1 + F[CH]F", "bond_dissociation_enthalpy_kj_per_mol": 372}
{"bond": "C-H", "radicals_formed": "CC(C)(C)C1CCC(CCO)CC[C]1C(F)F + hydrogen atom, [H]", "bond_dissociation_enthalpy_kj_per_mol": 389}
{"bond": "C-H", "radicals_formed": "CC(C)(C)[C]1CCC(CCO)CCC1C(F)F + hydrogen atom, [H]", "bond_dissociation_enthalpy_kj_per_mol": 390}
{"bond": "C-O", "radicals_formed": "[CH2]CC1CCC(C(F)F)C(C(C)(C)C)CC1 + hydroxyl radical, [OH]", "bond_dissociation_enthalpy_kj_per_mol": 390}
{"bond": "C-H", "radicals_formed": "CC(C)(C)C1[CH]CC(CCO)CCC1C(F)F + hydrogen atom, [H]", "bond_dissociation_enthalpy_kj_per_mol": 401}
{"bond": "C-H", "radicals_formed": "CC(C)(C)C1C[CH]C(CCO)CCC1C(F)F + hydrogen atom, [H]", "bond_dissociation_enthalpy_kj_per_mol": 401}
{"bond": "C-H", "radicals_formed": "CC(C)(C)C1CC[C](CCO)CCC1C(F)F + hydrogen atom, [H]", "bond_dissociation_enthalpy_kj_per_mol": 401}
{"bond": "C-H", "radicals_formed": "CC(C)(C)C1CCC(C[CH]O)CCC1C(F)F + hydrogen atom, [H]", "bond_dissociation_enthalpy_kj_per_mol": 405}
{"bond": "C-H", "radicals_formed": "CC(C)(C)C1CCC(CCO)[CH]CC1C(F)F + hydrogen atom, [H]", "bond_dissociation_enthalpy_kj_per_mol": 407}
{"bond": "C-H", "radicals_formed": "CC(C)(C)C1CCC(CCO)C[CH]C1C(F)F + hydrogen atom, [H]", "bond_dissociation_enthalpy_kj_per_mol": 409}
{"bond": "C-H", "radicals_formed": "CC(C)(C)C1CCC([CH]CO)CCC1C(F)F + hydrogen atom, [H]", "bond_dissociation_enthalpy_kj_per_mol": 414}
{"bond": "C-H", "radicals_formed": "CC(C)(C)C1CCC(CCO)CCC1[C](F)F + hydrogen atom, [H]", "bond_dissociation_enthalpy_kj_per_mol": 419}
{"bond": "C-H", "radicals_formed": "[CH2]C(C)(C)C1CCC(CCO)CCC1C(F)F + hydrogen atom, [H]", "bond_dissociation_enthalpy_kj_per_mol": 425}
{"bond": "O-H", "radicals_formed": "CC(C)(C)C1CCC(CC[O])CCC1C(F)F + hydrogen atom, [H]", "bond_dissociation_enthalpy_kj_per_mol": 437}
{"bond": "C-F", "radicals_formed": "CC(C)(C)C1CCC(CCO)CCC1[CH]F + fluorine atom, [F]", "bond_dissociation_enthalpy_kj_per_mol": 509}

### C#Cc1ncc(Cc2ccccc2)cn1

{"bond": "C-H", "radicals_formed": "C#Cc1ncc([CH]c2ccccc2)cn1 + hydrogen atom, [H]", "bond_dissociation_enthalpy_kj_per_mol": 345}
{"bond": "C-C", "radicals_formed": "C#Cc1ncc([CH2])cn1 + phenyl radical, [c]1ccccc1", "bond_dissociation_enthalpy_kj_per_mol": 377}
{"bond": "C-C", "radicals_formed": "C#Cc1nc[c]cn1 + benzyl radical, [CH2]c1ccccc1", "bond_dissociation_enthalpy_kj_per_mol": 389}
{"bond": "C-H", "radicals_formed": "C#Cc1n[c]c(Cc2ccccc2)cn1 + hydrogen atom, [H]", "bond_dissociation_enthalpy_kj_per_mol": 446}
{"bond": "C-H", "radicals_formed": "C#Cc1ncc(Cc2[c]cccc2)cn1 + hydrogen atom, [H]", "bond_dissociation_enthalpy_kj_per_mol": 472}
{"bond": "C-H", "radicals_formed": "C#Cc1ncc(Cc2c[c]ccc2)cn1 + hydrogen atom, [H]", "bond_dissociation_enthalpy_kj_per_mol": 472}
{"bond": "C-H", "radicals_formed": "C#Cc1ncc(Cc2cc[c]cc2)cn1 + hydrogen atom, [H]", "bond_dissociation_enthalpy_kj_per_mol": 473}
{"bond": "C-C", "radicals_formed": "[C]#C + [c]1ncc(Cc2ccccc2)cn1", "bond_dissociation_enthalpy_kj_per_mol": 558}
{"bond": "C-H", "radicals_formed": "[C]#Cc1ncc(Cc2ccccc2)cn1 + hydrogen atom, [H]", "bond_dissociation_enthalpy_kj_per_mol": 560}

### C=CCc1ccc(SC)c2cnc(NC(C)=O)nc12

{"bond": "C-S", "radicals_formed": "C=CCc1ccc([S])c2cnc(NC(C)=O)nc12 + methyl radical, [CH3]", "bond_dissociation_enthalpy_kj_per_mol": 277}
{"bond": "C-H", "radicals_formed": "C=C[CH]c1ccc(SC)c2cnc(NC(C)=O)nc12 + hydrogen atom, [H]", "bond_dissociation_enthalpy_kj_per_mol": 329}
{"bond": "C-C", "radicals_formed": "vinyl radical, [CH]=C + [CH2]c1ccc(SC)c2cnc(NC(C)=O)nc12", "bond_dissociation_enthalpy_kj_per_mol": 363}
{"bond": "C-S", "radicals_formed": "C=CCc1cc[c]c2cnc(NC(C)=O)nc12 + C[S]", "bond_dissociation_enthalpy_kj_per_mol": 364}
{"bond": "C-C", "radicals_formed": "C=CCc1ccc(SC)c2cnc(N[C]=O)nc12 + methyl radical, [CH3]", "bond_dissociation_enthalpy_kj_per_mol": 374}
{"bond": "C-N", "radicals_formed": "C=CCc1ccc(SC)c2cnc([NH])nc12 + acetyl radical, C[C]=O", "bond_dissociation_enthalpy_kj_per_mol": 384}
{"bond": "C-C", "radicals_formed": "allyl radical, [CH2]C=C + CSc1cc[c]c2nc(NC(C)=O)ncc12", "bond_dissociation_enthalpy_kj_per_mol": 387}
{"bond": "C-H", "radicals_formed": "[CH2]Sc1ccc(CC=C)c2nc(NC(C)=O)ncc12 + hydrogen atom, [H]", "bond_dissociation_enthalpy_kj_per_mol": 396}
{"bond": "C-H", "radicals_formed": "[CH2]C(=O)Nc1ncc2c(SC)ccc(CC=C)c2n1 + hydrogen atom, [H]", "bond_dissociation_enthalpy_kj_per_mol": 414}
{"bond": "C-H", "radicals_formed": "C=CCc1ccc(SC)c2[c]nc(NC(C)=O)nc12 + hydrogen atom, [H]", "bond_dissociation_enthalpy_kj_per_mol": 440}
{"bond": "N-H", "radicals_formed": "C=CCc1ccc(SC)c2cnc([N]C(C)=O)nc12 + hydrogen atom, [H]", "bond_dissociation_enthalpy_kj_per_mol": 442}
{"bond": "C-H", "radicals_formed": "C=[C]Cc1ccc(SC)c2cnc(NC(C)=O)nc12 + hydrogen atom, [H]", "bond_dissociation_enthalpy_kj_per_mol": 451}
{"bond": "C-H", "radicals_formed": "[CH]=CCc1ccc(SC)c2cnc(NC(C)=O)nc12 + hydrogen atom, [H]", "bond_dissociation_enthalpy_kj_per_mol": 467}
{"bond": "C-H", "radicals_formed": "C=CCc1[c]cc(SC)c2cnc(NC(C)=O)nc12 + hydrogen atom, [H]", "bond_dissociation_enthalpy_kj_per_mol": 470}
{"bond": "C-H", "radicals_formed": "C=CCc1c[c]c(SC)c2cnc(NC(C)=O)nc12 + hydrogen atom, [H]", "bond_dissociation_enthalpy_kj_per_mol": 470}
{"bond": "C-N", "radicals_formed": "C=CCc1ccc(SC)c2cn[c]nc12 + CC([NH])=O", "bond_dissociation_enthalpy_kj_per_mol": 477}

### CSc1c[nH]c(C2CC2)n1

{"bond": "C-S", "radicals_formed": "methyl radical, [CH3] + [S]c1c[nH]c(C2CC2)n1", "bond_dissociation_enthalpy_kj_per_mol": 268}
{"bond": "N-H", "radicals_formed": "CSC1=C[N]C(C2CC2)=N1 + hydrogen atom, [H]", "bond_dissociation_enthalpy_kj_per_mol": 343}
{"bond": "C-S", "radicals_formed": "C[S] + [c]1c[nH]c(C2CC2)n1", "bond_dissociation_enthalpy_kj_per_mol": 383}
{"bond": "C-H", "radicals_formed": "[CH2]Sc1c[nH]c(C2CC2)n1 + hydrogen atom, [H]", "bond_dissociation_enthalpy_kj_per_mol": 396}
{"bond": "C-H", "radicals_formed": "CSc1c[nH]c([C]2CC2)n1 + hydrogen atom, [H]", "bond_dissociation_enthalpy_kj_per_mol": 416}
{"bond": "C-H", "radicals_formed": "CSc1c[nH]c(C2[CH]C2)n1 + hydrogen atom, [H]", "bond_dissociation_enthalpy_kj_per_mol": 455}
{"bond": "C-H", "radicals_formed": "CSc1[c][nH]c(C2CC2)n1 + hydrogen atom, [H]", "bond_dissociation_enthalpy_kj_per_mol": 493}
{"bond": "C-C", "radicals_formed": "CSc1c[nH][c]n1 + [CH]1CC1", "bond_dissociation_enthalpy_kj_per_mol": 500}

### C=Cc1cccc2ccc(-c3ccccc3)cc12

{"bond": "C-H", "radicals_formed": "C=[C]c1cccc2ccc(-c3ccccc3)cc12 + hydrogen atom, [H]", "bond_dissociation_enthalpy_kj_per_mol": 414}
{"bond": "C-H", "radicals_formed": "[CH]=Cc1cccc2ccc(-c3ccccc3)cc12 + hydrogen atom, [H]", "bond_dissociation_enthalpy_kj_per_mol": 467}
{"bond": "C-H", "radicals_formed": "C=Cc1cccc2ccc(-c3ccccc3)[c]c12 + hydrogen atom, [H]", "bond_dissociation_enthalpy_kj_per_mol": 467}
{"bond": "C-H", "radicals_formed": "C=Cc1cccc2ccc(-c3[c]cccc3)cc12 + hydrogen atom, [H]", "bond_dissociation_enthalpy_kj_per_mol": 471}
{"bond": "C-H", "radicals_formed": "C=Cc1cccc2ccc(-c3c[c]ccc3)cc12 + hydrogen atom, [H]", "bond_dissociation_enthalpy_kj_per_mol": 471}
{"bond": "C-H", "radicals_formed": "C=Cc1cccc2c[c]c(-c3ccccc3)cc12 + hydrogen atom, [H]", "bond_dissociation_enthalpy_kj_per_mol": 471}
{"bond": "C-H", "radicals_formed": "C=Cc1[c]ccc2ccc(-c3ccccc3)cc12 + hydrogen atom, [H]", "bond_dissociation_enthalpy_kj_per_mol": 472}
{"bond": "C-H", "radicals_formed": "C=Cc1c[c]cc2ccc(-c3ccccc3)cc12 + hydrogen atom, [H]", "bond_dissociation_enthalpy_kj_per_mol": 472}
{"bond": "C-H", "radicals_formed": "C=Cc1cccc2ccc(-c3cc[c]cc3)cc12 + hydrogen atom, [H]", "bond_dissociation_enthalpy_kj_per_mol": 473}
{"bond": "C-H", "radicals_formed": "C=Cc1cccc2[c]cc(-c3ccccc3)cc12 + hydrogen atom, [H]", "bond_dissociation_enthalpy_kj_per_mol": 473}
{"bond": "C-H", "radicals_formed": "C=Cc1cc[c]c2ccc(-c3ccccc3)cc12 + hydrogen atom, [H]", "bond_dissociation_enthalpy_kj_per_mol": 474}
{"bond": "C-C", "radicals_formed": "vinyl radical, [CH]=C + [c]1cccc2ccc(-c3ccccc3)cc12", "bond_dissociation_enthalpy_kj_per_mol": 481}
{"bond": "C-C", "radicals_formed": "C=Cc1cccc2cc[c]cc12 + phenyl radical, [c]1ccccc1", "bond_dissociation_enthalpy_kj_per_mol": 495}

### CP(C)c1cc(-c2ccc([N+](=O)[O-])cc2)n[nH]1

{"bond": "C-P", "radicals_formed": "methyl radical, [CH3] + C[P]c1cc(-c2ccc([N+](=O)[O-])cc2)n[nH]1", "bond_dissociation_enthalpy_kj_per_mol": 295}
{"bond": "C-P", "radicals_formed": "C[P]C + O=[N+]([O-])c1ccc(-c2c[c][nH]n2)cc1", "bond_dissociation_enthalpy_kj_per_mol": 396}
{"bond": "C-H", "radicals_formed": "[CH2]P(C)c1cc(-c2ccc([N+](=O)[O-])cc2)n[nH]1 + hydrogen atom, [H]", "bond_dissociation_enthalpy_kj_per_mol": 409}
{"bond": "N-H", "radicals_formed": "CP(C)C1=CC(c2ccc([N+](=O)[O-])cc2)=N[N]1 + hydrogen atom, [H]", "bond_dissociation_enthalpy_kj_per_mol": 420}
{"bond": "C-H", "radicals_formed": "CP(C)c1cc(-c2[c]cc([N+](=O)[O-])cc2)n[nH]1 + hydrogen atom, [H]", "bond_dissociation_enthalpy_kj_per_mol": 473}
{"bond": "C-H", "radicals_formed": "CP(C)c1cc(-c2c[c]c([N+](=O)[O-])cc2)n[nH]1 + hydrogen atom, [H]", "bond_dissociation_enthalpy_kj_per_mol": 483}
{"bond": "C-H", "radicals_formed": "CP(C)c1[c]c(-c2ccc([N+](=O)[O-])cc2)n[nH]1 + hydrogen atom, [H]", "bond_dissociation_enthalpy_kj_per_mol": 501}
{"bond": "C-C", "radicals_formed": "CP(C)c1c[c]n[nH]1 + O=[N+]([O-])c1cc[c]cc1", "bond_dissociation_enthalpy_kj_per_mol": 525}